Computed conformers (isolated molecules, atoms numbered as in the SMILES, hydrogens last, machine-learned potential, ±0.004 eV)

**SBCBr**

| conformer | shape | ΔE (eV) |
| --- | --- | --- |
| 1 | H5-S1-B2-C3 0°; S1-B2-C3-Br4 0° | 0.000 |
| 2 | H5-S1-B2-C3 178°; S1-B2-C3-Br4 -106° | 0.057 |

**FC(F)(F)O/C=C/[C@@H]1C[C@@H]1c1ccncc1**

| conformer | shape | ΔE (eV) |
| --- | --- | --- |
| 1 | F1-C2-O5-C6 180°; C2-O5-C6-C7 -170°; C6-C7-C8-C9 -146°; C9-C10-C11-C12 -153° | 0.000 |
| 2 | F1-C2-O5-C6 -179°; C2-O5-C6-C7 159°; C6-C7-C8-C9 -146°; C9-C10-C11-C12 35° | 0.000 |
| 3 | F1-C2-O5-C6 58°; C2-O5-C6-C7 -163°; C6-C7-C8-C9 -33°; C9-C10-C11-C12 -11° | 0.006 |
| 4 | F1-C2-O5-C6 -61°; C2-O5-C6-C7 -150°; C6-C7-C8-C9 -32°; C9-C10-C11-C12 -15° | 0.006 |
| 5 | F1-C2-O5-C6 178°; C2-O5-C6-C7 -170°; C6-C7-C8-C9 -33°; C9-C10-C11-C12 -13° | 0.007 |

**FC(F)(F)O/C=C/[C@@H]1C[C@H]1c1ccncc1**

| conformer | shape | ΔE (eV) |
| --- | --- | --- |
| 1 | F1-C2-O5-C6 58°; C2-O5-C6-C7 150°; C6-C7-C8-C9 -149°; C9-C10-C11-C12 -151° | 0.000 |
| 2 | F1-C2-O5-C6 -179°; C2-O5-C6-C7 -176°; C6-C7-C8-C9 -26°; C9-C10-C11-C12 -148° | 0.016 |
| 3 | F1-C2-O5-C6 -180°; C2-O5-C6-C7 170°; C6-C7-C8-C9 -26°; C9-C10-C11-C12 30° | 0.017 |
| 4 | F1-C2-O5-C6 61°; C2-O5-C6-C7 161°; C6-C7-C8-C9 98°; C9-C10-C11-C12 121° | 0.087 |
| 5 | F1-C2-O5-C6 61°; C2-O5-C6-C7 169°; C6-C7-C8-C9 -25°; C9-C10-C11-C12 128° | 0.087 |

**FC(F)(F)O/C=C\[C@@H]1C[C@@H]1c1ccncc1**

| conformer | shape | ΔE (eV) |
| --- | --- | --- |
| 1 | F1-C2-O5-C6 179°; C2-O5-C6-C7 -170°; C6-C7-C8-C9 -146°; C9-C10-C11-C12 21° | 0.000 |
| 2 | F1-C2-O5-C6 179°; C2-O5-C6-C7 179°; C6-C7-C8-C9 -147°; C9-C10-C11-C12 32° | 0.000 |
| 3 | F1-C2-O5-C6 60°; C2-O5-C6-C7 -159°; C6-C7-C8-C9 -147°; C9-C10-C11-C12 18° | 0.002 |
| 4 | F1-C2-O5-C6 61°; C2-O5-C6-C7 -157°; C6-C7-C8-C9 -148°; C9-C10-C11-C12 22° | 0.002 |
| 5 | F1-C2-O5-C6 178°; C2-O5-C6-C7 -161°; C6-C7-C8-C9 135°; C9-C10-C11-C12 -17° | 0.032 |

**O=C(O)c1cccc(C(=O)NCC2CC2)c1**

| conformer | shape | ΔE (eV) |
| --- | --- | --- |
| 1 | O1-C2-O3-H17 0°; O1-C2-C4-C5 179°; C7-C8-C9-O10 19°; C8-C9-N11-C12 176°; C9-N11-C12-C13 -93° | 0.000 |
| 2 | O1-C2-O3-H17 0°; O1-C2-C4-C5 180°; C7-C8-C9-O10 -18°; C8-C9-N11-C12 -177°; C9-N11-C12-C13 -170° | 0.001 |
| 3 | O1-C2-O3-H17 0°; O1-C2-C4-C5 180°; C7-C8-C9-O10 -18°; C8-C9-N11-C12 -174°; C9-N11-C12-C13 81° | 0.002 |
| 4 | O1-C2-O3-H17 0°; O1-C2-C4-C5 -1°; C7-C8-C9-O10 -18°; C8-C9-N11-C12 -174°; C9-N11-C12-C13 86° | 0.014 |
| 5 | O1-C2-O3-H17 0°; O1-C2-C4-C5 -178°; C7-C8-C9-O10 -20°; C8-C9-N11-C12 -179°; C9-N11-C12-C13 -101° | 0.035 |

**CC(=O)O[C@@H](S)Cc1ccc(C(F)(F)F)cc1**

| conformer | shape | ΔE (eV) |
| --- | --- | --- |
| 1 | C1-C2-O4-C5 180°; C2-O4-C5-S6 78°; O4-C5-S6-H22 -74°; O4-C5-C7-C8 62°; C5-C7-C8-C9 -94° | 0.000 |
| 2 | C1-C2-O4-C5 180°; C2-O4-C5-S6 79°; O4-C5-S6-H22 -74°; O4-C5-C7-C8 61°; C5-C7-C8-C9 81° | 0.001 |
| 3 | C1-C2-O4-C5 -176°; C2-O4-C5-S6 75°; O4-C5-S6-H22 -80°; O4-C5-C7-C8 -67°; C5-C7-C8-C9 81° | 0.019 |
| 4 | C1-C2-O4-C5 -177°; C2-O4-C5-S6 76°; O4-C5-S6-H22 -76°; O4-C5-C7-C8 169°; C5-C7-C8-C9 106° | 0.033 |
| 5 | C1-C2-O4-C5 -179°; C2-O4-C5-S6 150°; O4-C5-S6-H22 69°; O4-C5-C7-C8 169°; C5-C7-C8-C9 -73° | 0.081 |